# Electron affinities of radicals (calculated, isolated molecules, 298.15 K, ±1.9 kJ/mol)

radical	anion	electron affinity (kJ/mol)
CC(C)CC(C)(C)C[NH]	CC(C)CC(C)(C)C[NH-]	87.0
CC(C)CC(C)(C)[NH]	CC(C)CC(C)(C)[NH-]	87.8
CC(C)CC(C)(C)[O]	CC(C)CC(C)(C)[O-]	195.1
CC(C)CC(C)(C)C[O]	CC(C)CC(C)(C)C[O-]	196.7
CC(C)CC(C)(C)[S]	CC(C)CC(C)(C)[S-]	213.3